Calculated conformers (isolated molecules, atoms numbered as in the SMILES, hydrogens last, ±0.4 kJ/mol)

C#CCNOC(C)=O

conformer	shape	relative energy (kJ/mol)
1	C2-C3-N4-O5 -59°; C3-N4-O5-C6 114°; N4-O5-C6-C7 -179°; hydrogen bond N4-H···O8 1.99 Å	0.0
2	C2-C3-N4-O5 -174°; C3-N4-O5-C6 93°; N4-O5-C6-C7 -179°; hydrogen bond N4-H···O8 2.08 Å	4.7
3	C2-C3-N4-O5 69°; C3-N4-O5-C6 90°; N4-O5-C6-C7 -178°; hydrogen bond N4-H···O8 2.08 Å	6.7
4	C2-C3-N4-O5 -56°; C3-N4-O5-C6 -84°; N4-O5-C6-C7 -177°	11.1
5	C2-C3-N4-O5 -162°; C3-N4-O5-C6 -84°; N4-O5-C6-C7 -176°	14.0

C#C[C@H](C=C)N/C=C/C(=O)O

conformer	shape	relative energy (kJ/mol)
1	C2-C3-C4-C5 -2°; C2-C3-N6-C7 -69°; C3-N6-C7-C8 -8°; C7-C8-C9-O10 1°; C8-C9-O11-H20 180°	0.0
2	C2-C3-C4-C5 -122°; C2-C3-N6-C7 -154°; C3-N6-C7-C8 -10°; C7-C8-C9-O10 0°; C8-C9-O11-H20 180°	1.5
3	C2-C3-C4-C5 -3°; C2-C3-N6-C7 -69°; C3-N6-C7-C8 -9°; C7-C8-C9-O10 -180°; C8-C9-O11-H20 -180°	2.7
4	C2-C3-C4-C5 -142°; C2-C3-N6-C7 -70°; C3-N6-C7-C8 -9°; C7-C8-C9-O10 1°; C8-C9-O11-H20 180°	4.3
5	C2-C3-C4-C5 -1°; C2-C3-N6-C7 -77°; C3-N6-C7-C8 158°; C7-C8-C9-O10 -1°; C8-C9-O11-H20 -180°	4.5

C#C[C@H](C=C)N/C=C\C(=O)O

conformer	shape	relative energy (kJ/mol)
1	C2-C3-C4-C5 -1°; C2-C3-N6-C7 68°; C3-N6-C7-C8 -165°; C7-C8-C9-O10 -1°; C8-C9-O11-H20 -180°; hydrogen bond N6-H···O10 1.96 Å	0.0
2	C2-C3-C4-C5 -126°; C2-C3-N6-C7 45°; C3-N6-C7-C8 166°; C7-C8-C9-O10 0°; C8-C9-O11-H20 180°; hydrogen bond N6-H···O10 1.94 Å	0.1
3	C2-C3-C4-C5 -1°; C2-C3-N6-C7 -82°; C3-N6-C7-C8 165°; C7-C8-C9-O10 1°; C8-C9-O11-H20 180°; hydrogen bond N6-H···O10 1.97 Å	0.1
4	C2-C3-C4-C5 120°; C2-C3-N6-C7 35°; C3-N6-C7-C8 165°; C7-C8-C9-O10 0°; C8-C9-O11-H20 -180°; hydrogen bond N6-H···O10 1.94 Å	2.5
5	C2-C3-C4-C5 122°; C2-C3-N6-C7 -167°; C3-N6-C7-C8 -171°; C7-C8-C9-O10 0°; C8-C9-O11-H20 180°; hydrogen bond N6-H···O10 1.97 Å	3.3

c1ccc(C[C@H]2CCC[C@H](C3CC3)C2)cc1

conformer	shape	relative energy (kJ/mol)
1	C3-C4-C5-C6 108°; C4-C5-C6-C7 179°; C9-C10-C11-C12 155°; C5 on C6 axial; C11 on C10 equatorial	0.0
2	C3-C4-C5-C6 -73°; C4-C5-C6-C7 175°; C9-C10-C11-C12 155°; C5 on C6 axial; C11 on C10 equatorial	0.1
3	C3-C4-C5-C6 -67°; C4-C5-C6-C7 -178°; C9-C10-C11-C12 86°; C5 on C6 axial; C11 on C10 equatorial	0.2
4	C3-C4-C5-C6 -105°; C4-C5-C6-C7 64°; C9-C10-C11-C12 83°; C5 on C6 axial; C11 on C10 equatorial	1.4
5	C3-C4-C5-C6 -77°; C4-C5-C6-C7 176°; C9-C10-C11-C12 -161°; C5 on C6 axial; C11 on C10 equatorial	7.4

c1ccc(C[C@H]2CCC[C@@H](C3CC3)C2)cc1

conformer	shape	relative energy (kJ/mol)
1	C3-C4-C5-C6 103°; C4-C5-C6-C7 176°; C9-C10-C11-C12 -83°; C5 on C6 equatorial; C11 on C10 equatorial	0.0
2	C3-C4-C5-C6 -104°; C4-C5-C6-C7 63°; C9-C10-C11-C12 -83°; C5 on C6 equatorial; C11 on C10 equatorial	0.2
3	C3-C4-C5-C6 -90°; C4-C5-C6-C7 -63°; C9-C10-C11-C12 -154°; C5 on C6 equatorial; C11 on C10 equatorial	2.8
4	C3-C4-C5-C6 -69°; C4-C5-C6-C7 177°; C9-C10-C11-C12 160°; C5 on C6 equatorial; C11 on C10 equatorial	6.6

C[C@]1(NC(=O)Nc2ccns2)SC[C@H]2CCS[C@H]21

conformer	shape	relative energy (kJ/mol)
1	C1-C2-N3-C4 68°; C2-N3-C4-O5 -10°; N3-C4-N6-C7 179°; C4-N6-C7-C8 -179°	0.0
2	C1-C2-N3-C4 -64°; C2-N3-C4-O5 10°; N3-C4-N6-C7 -179°; C4-N6-C7-C8 178°	2.9
3	C1-C2-N3-C4 68°; C2-N3-C4-O5 -9°; N3-C4-N6-C7 -179°; C4-N6-C7-C8 4°	9.6
4	C1-C2-N3-C4 -64°; C2-N3-C4-O5 9°; N3-C4-N6-C7 180°; C4-N6-C7-C8 -5°	11.9